Bond lengths and angles (computed, gas phase, atoms numbered as in the SMILES, hydrogens last):

C#C/C(=C/c1cccs1)C1CC1

bond: length (Å)
- C1#C2: 1.208
- C2-C3: 1.431
- C3=C4: 1.353
- C4-C5: 1.454
- C5:C6: 1.376
- C6:C7: 1.418
- C7:C8: 1.367
- C8:S9: 1.708
- C3-C10: 1.481
- C10-C11: 1.507
- C11-C12: 1.497
- S9:C5: 1.727
- C12-C10: 1.512
- C1-H13: 1.062
- C4-H14: 1.083
- C6-H15: 1.079
- C7-H16: 1.079
- C8-H17: 1.076
- C10-H18: 1.079
- C11-H19: 1.079
- C11-H20: 1.079
- C12-H21: 1.079
- C12-H22: 1.080

angle: value (degrees)
- C1-C2-C3: 178.1
- C2-C3-C4: 118.1
- C2-C3-C10: 117.3
- C4-C3-C10: 124.5
- C3-C4-C5: 126.9
- C4-C5-C6: 131.0
- C4-C5-S9: 118.7
- C6-C5-S9: 110.2
- C5-C6-C7: 113.1
- C6-C7-C8: 112.6
- C7-C8-S9: 111.5
- C8-S9-C5: 92.6
- C3-C10-C11: 120.5
- C3-C10-C12: 119.8

C#C/C(=C\c1cccs1)C1CC1

bond: length (Å)
- C1#C2: 1.209
- C2-C3: 1.427
- C3=C4: 1.351
- C4-C5: 1.449
- C5:C6: 1.378
- C6:C7: 1.416
- C7:C8: 1.368
- C8:S9: 1.706
- C3-C10: 1.491
- C10-C11: 1.506
- C11-C12: 1.505
- S9:C5: 1.729
- C12-C10: 1.499
- C1-H13: 1.062
- C4-H14: 1.083
- C6-H15: 1.077
- C7-H16: 1.079
- C8-H17: 1.077
- C10-H18: 1.082
- C11-H19: 1.080
- C11-H20: 1.079
- C12-H21: 1.079
- C12-H22: 1.079

angle: value (degrees)
- C1-C2-C3: 175.9
- C2-C3-C4: 123.4
- C2-C3-C10: 114.5
- C4-C3-C10: 122.1
- C3-C4-C5: 128.6
- C4-C5-C6: 132.2
- C4-C5-S9: 117.6
- C6-C5-S9: 110.2
- C5-C6-C7: 112.9
- C6-C7-C8: 112.8
- C7-C8-S9: 111.4
- C8-S9-C5: 92.6
- C3-C10-C11: 119.2
- C3-C10-C12: 121.7

C#C/C=C(/C(C)=O)C1CC1

bond: length (Å)
- C1#C2: 1.209
- C2-C3: 1.422
- C3=C4: 1.352
- C4-C5: 1.502
- C5-C6: 1.511
- C5=O7: 1.215
- C4-C8: 1.477
- C8-C9: 1.511
- C9-C10: 1.495
- C10-C8: 1.511
- C1-H11: 1.062
- C3-H12: 1.081
- C6-H13: 1.085
- C6-H14: 1.089
- C6-H15: 1.089
- C8-H16: 1.078
- C9-H17: 1.078
- C9-H18: 1.079
- C10-H19: 1.079
- C10-H20: 1.078

angle: value (degrees)
- C1-C2-C3: 175.6
- C2-C3-C4: 127.1
- C3-C4-C5: 117.8
- C3-C4-C8: 127.4
- C5-C4-C8: 114.8
- C4-C5-C6: 120.0
- C4-C5-O7: 120.1
- C6-C5-O7: 119.9
- C4-C8-C9: 122.5
- C4-C8-C10: 122.5
- C9-C8-C10: 59.3
- C8-C9-C10: 60.4
- C9-C10-C8: 60.4

C#C/C=C(\C1CC1)S(C)(=O)=O

bond: length (Å)
- C1#C2: 1.207
- C2-C3: 1.422
- C3=C4: 1.343
- C4-C5: 1.477
- C5-C6: 1.501
- C6-C7: 1.497
- C4-S8: 1.778
- S8-C9: 1.766
- S8=O10: 1.434
- S8=O11: 1.434
- C7-C5: 1.517
- C1-H12: 1.062
- C3-H13: 1.083
- C5-H14: 1.081
- C6-H15: 1.079
- C6-H16: 1.077
- C7-H17: 1.079
- C7-H18: 1.080
- C9-H19: 1.088
- C9-H20: 1.086
- C9-H21: 1.085

angle: value (degrees)
- C1-C2-C3: 175.9
- C2-C3-C4: 125.8
- C3-C4-C5: 129.9
- C3-C4-S8: 115.4
- C5-C4-S8: 114.6
- C4-C5-C6: 122.5
- C4-C5-C7: 119.7
- C6-C5-C7: 59.5
- C5-C6-C7: 60.8
- C6-C7-C5: 59.7
- C4-S8-C9: 104.4
- C4-S8-O10: 109.0
- C4-S8-O11: 106.8
- C9-S8-O10: 107.6